Calculated tautomers (isolated molecules, 298.15 K, from a machine-learned potential, ±1.7 kJ/mol):

tautomer A: tautomer B; ΔH (A to B) (kJ/mol); ΔG (A to B) (kJ/mol); B at equilibrium (%)
- CC#CC1NC(=O)C1C: CC#CC1NC(O)=C1C; 127; 125; <1
- CC#CC1NC(=O)C1C: CC#CC1N=C(O)C1C; 65; 66; <1
- CC(=O)C1CC(=O)N1: C=C(O)C1C=C(O)N1; 171; 175; <1
- CC(=O)C1CC(=O)N1: CC(O)=C1C=C(O)N1; 174; 177; <1
- CC(=O)C1CC(=O)N1: CC(=O)C1C=C(O)N1; 123; 124; <1
- CC(=O)C1CC(=O)N1: C=C(O)C1CC(=O)N1; 42; 47; <1
- CC(=O)C1CNC1=O: C=C(O)C1CNC1=O; 51; 55; <1
- CC(=O)C1CNC1=O: CC(=O)C1CN=C1O; 74; 75; <1
- CC(=O)C1CNC1=O: CC(=O)C1=C(O)NC1; 89; 90; <1
- CC(=O)C1CNC1=O: CC(O)=C1CN=C1O; 107; 110; <1
- CC(=O)CC1CC(=O)N1: C=C(O)CC1CC(O)=N1; 108; 114; <1
- CC(=O)CC1CC(=O)N1: CC(=O)CC1CC(O)=N1; 67; 67; <1
- CC(=O)CC1CC(=O)N1: CC(O)=CC1C=C(O)N1; 164; 168; <1
- CC(=O)CC1CC(=O)N1: CC(=O)CC1C=C(O)N1; 133; 134; <1
- CC(=O)NC1CC(=O)N1: CC(=O)NC1C=C(O)N1; 129; 129; <1
- CC(=O)NC1CC(=O)N1: C=C(O)NC1C=C(O)N1; 229; 234; <1
- CC(=O)NC1CC(=O)N1: CC(=O)NC1CC(O)=N1; 65; 65; <1
- CC(=O)NC1CC(=O)N1: CC(O)=NC1CC(=O)N1; 54; 59; <1
- CC(=O)NC1CNC1=O: CC(O)=NC1CN=C1O; 122; 127; <1
- CC(=O)NC1CNC1=O: C=C(O)NC1=C(O)NC1; 222; 229; <1
- CC(=O)NC1CNC1=O: CC(O)=NC1=C(O)NC1; 165; 167; <1
- CC(=O)NC1CNC1=O: C=C(O)NC1CNC1=O; 101; 105; <1
- CC(=O)OC1CC(=O)N1: CC(=O)OC1CC(O)=N1; 75; 75; <1
- CC(=O)OC1CC(=O)N1: C=C(O)OC1CC(O)=N1; 178; 182; <1
- CC(=O)OC1CC(=O)N1: C=C(O)OC1C=C(O)N1; 247; 250; <1
- CC(=O)OC1CC(=O)N1: CC(=O)OC1C=C(O)N1; 138; 138; <1
- CC(C)(C)C1CC(=O)N1: CC(C)(C)C1CC(O)=N1; 64; 65; <1
- CC(C)(C)C1CC(=O)N1: CC(C)(C)C1C=C(O)N1; 130; 131; <1